# Calculated effects of one substituent (isolated molecules, 298.15 K, machine-learned potential, ±0.02 eV)

## Bond dissociation enthalpy

substituent     molecule         product                bond dissociation enthalpy (eV)
ethynyl         C#CC(C#N)CCN     C#C[CH]CCN + [C]#N     4.602
vinyl           C=CC(C#N)CCN     C=C[CH]CCN + [C]#N     4.625
acetyl          CC(=O)C(C#N)CCN  CC(=O)[CH]CCN + [C]#N  4.862
hydroxy         N#CC(O)CCN       [C]#N + NCC[CH]O       4.914
amino           N#CC(N)CCN       [C]#N + N[CH]CCN       4.945
2-hydroxyethyl  N#CC(CCN)CCO     [C]#N + NCC[CH]CCO     5.059
methyl          CC(C#N)CCN       C[CH]CCN + [C]#N       5.226
H               N#CCCCN          [C]#N + [CH2]CCN       5.303

## Deprotonation enthalpy

substituent      molecule                    product                        deprotonation enthalpy (eV)
trifluoromethyl  CC(=O)OCC(=O)NCC(F)(F)F     CC(=O)OCC(=O)[N-]CC(F)(F)F     14.821
chloro           CC(=O)OCC(=O)NCCl           CC(=O)OCC(=O)[N-]CCl           14.884
4-fluorophenyl   CC(=O)OCC(=O)NCc1ccc(F)cc1  CC(=O)OCC(=O)[N-]Cc1ccc(F)cc1  15.043
hydroxy          CC(=O)OCC(=O)NCO            CC(=O)OCC(=O)[N-]CO            15.047
amino            CC(=O)OCC(=O)NCN            CC(=O)OCC(=O)[N-]CN            15.202
aminomethyl      CC(=O)OCC(=O)NCCN           CC(=O)OCC(=O)[N-]CCN           15.232
cyclopropyl      CC(=O)OCC(=O)NCC1CC1        CC(=O)OCC(=O)[N-]CC1CC1        15.341
H                CNC(=O)COC(C)=O             C[N-]C(=O)COC(C)=O             15.380

## Hydrogenation of the C=N bond with [H][H]

substituent  molecule         product         reaction enthalpy (eV)
propynyl     CC#CCC(=N)CCl    CC#CCC(N)CCl    -1.027
carbamoyl    N=C(CCl)CC(N)=O  NC(=O)CC(N)CCl  -1.000
cyclopropyl  N=C(CCl)CC1CC1   NC(CCl)CC1CC1   -0.992
allyl        C=CCCC(=N)CCl    C=CCCC(N)CCl    -0.987
ethyl        CCCC(=N)CCl      CCCC(N)CCl      -0.985
aminomethyl  N=C(CCl)CCN      NCCC(N)CCl      -0.973
H            CC(=N)CCl        CC(N)CCl        -0.967